Effects of one substituent (computed, isolated molecules, 298.15 K, ±0.5 kcal/mol)

**Imine formation with methylamine with CN**

| substituent | molecule | product | reaction enthalpy (kcal/mol) |
| --- | --- | --- | --- |
| acetamido | CC(=O)NC(=O)CCC=O | CN=CCCC(=O)NC(C)=O + O | -6.6 |
| methylsulfonyl | CS(=O)(=O)C(=O)CCC=O | CN=CCCC(=O)S(C)(=O)=O + O | -5.6 |
| methylsulfinyl | CS(=O)C(=O)CCC=O | CN=CCCC(=O)S(C)=O + O | -5.5 |
| mercapto | O=CCCC(=O)S | CN=CCCC(=O)S + O | -5.5 |
| bromo | O=CCCC(=O)Br | CN=CCCC(=O)Br + O | -5.3 |
| phenoxy | O=CCCC(=O)Oc1ccccc1 | CN=CCCC(=O)Oc1ccccc1 + O | -5.2 |
| methylthio | CSC(=O)CCC=O | CN=CCCC(=O)SC + O | -5.2 |
| methoxy | COC(=O)CCC=O | CN=CCCC(=O)OC + O | -4.4 |

**Proton affinity**

| substituent | molecule | product | proton affinity (kcal/mol) |
| --- | --- | --- | --- |
| bromo | O=C(OCCl)C(O)Br | OC(Br)C(=[OH+])OCCl | 187.2 |
| methylsulfonyl | CS(=O)(=O)C(O)C(=O)OCCl | CS(=O)(=O)C(O)C(=[OH+])OCCl | 189.7 |
| mercapto | O=C(OCCl)C(O)S | OC(S)C(=[OH+])OCCl | 192.3 |
| H | O=C(CO)OCCl | OCC(=[OH+])OCCl | 192.7 |
| vinyl | C=CC(O)C(=O)OCCl | C=CC(O)C(=[OH+])OCCl | 196.7 |
| acetyl | CC(=O)C(O)C(=O)OCCl | CC(=O)C(O)C(=[OH+])OCCl | 196.8 |
| methoxycarbonyl | COC(=O)C(O)C(=O)OCCl | COC(=O)C(O)C(=[OH+])OCCl | 197.8 |
| phenyl | O=C(OCCl)C(O)c1ccccc1 | OC(C(=[OH+])OCCl)c1ccccc1 | 199.1 |